# Geometry (calculated, isolated molecules, Å, at the energy minimum)

31
C15H14N2
H 3.589 -1.446 -1.968
H 2.828 -0.006 -1.744
C -1.664 1.560 0.156
H 1.310 3.824 2.958
H 2.382 -3.297 -2.875
H -1.911 -3.202 -2.712
C 1.477 -2.794 -2.557
C 0.652 2.976 2.828
C 0.380 -0.988 -1.490
H -1.692 -0.050 2.334
C -0.881 -1.539 -1.778
C 0.226 -3.367 -2.845
C -1.851 -0.649 -1.202
C -0.065 2.832 1.642
C 1.578 -1.588 -1.882
H -1.558 2.462 -0.451
C -1.043 0.804 2.477
H 0.887 0.630 -0.229
H 1.075 2.144 4.760
H 0.198 -4.307 -3.378
C 0.520 2.034 3.840
H 0.036 3.571 0.857
N 0.188 0.194 -0.805
C -0.919 1.748 1.456
H -0.439 0.209 4.444
H -2.729 1.421 0.343
N 2.804 -0.992 -1.527
C -1.168 0.372 -0.604
C -0.332 0.947 3.661
C -0.956 -2.753 -2.477
H -2.923 -0.749 -1.233

Structure: Nc1cccc2cc(Cc3ccccc3)[nH]c12

22
C8H12O2
H -1.192 -2.172 -1.175
O 1.242 4.531 0.195
H 2.027 -0.806 0.120
C 0.102 2.459 0.040
C 0.758 3.566 0.744
H -0.328 1.444 1.816
C -0.653 -2.342 -0.246
C -0.218 -0.997 0.375
H 0.787 3.468 1.845
H 1.051 -0.630 -1.356
H 0.064 2.503 -1.040
H -2.034 0.080 0.660
C -1.078 0.233 0.142
H 1.099 -3.124 -1.449
O -1.298 0.356 -1.251
H -0.055 -1.110 1.449
C -0.411 1.437 0.732
C 1.119 -1.124 -0.388
H 1.287 -3.191 0.313
H -1.211 -3.032 0.383
C 0.840 -2.638 -0.512
H -1.898 1.090 -1.399

Structure: O=C/C=C/[C@@H](O)C1CCC1

22
C8H12O2
H 0.517 -1.588 2.604
C 0.133 -1.908 -0.462
H 0.031 4.022 -2.057
H -0.043 2.247 1.230
H 0.955 0.770 -0.056
O 0.622 3.368 -0.259
O -0.361 1.356 1.422
C -0.973 2.152 -1.552
C 0.717 -2.775 0.676
H -1.267 -1.023 0.969
H -1.655 2.312 -2.378
H 1.647 -3.304 0.481
H 1.744 -1.005 1.465
H -1.718 0.242 -1.201
C -0.083 0.599 0.257
H -0.658 -2.332 -1.076
C -0.044 3.254 -1.271
C -0.992 0.985 -0.888
H -0.021 -3.481 1.051
C 0.778 -1.504 1.553
C -0.251 -0.856 0.605
H 0.923 -1.528 -1.113

Structure: O=C/C=C\[C@@H](O)C1CCC1

21
C9H12
H -1.688 1.888 0.728
H -1.752 2.683 -0.910
H 1.731 -1.352 1.661
H -2.784 -1.516 -0.384
C -1.655 1.768 -0.346
H -0.236 -0.220 1.055
H 2.403 -2.274 0.328
H -2.654 0.577 -1.891
C -2.895 -0.501 -0.003
C -2.219 0.498 -0.903
H -3.959 -0.282 0.076
C -0.719 0.703 -0.876
C 4.601 -0.070 1.022
H 1.762 -0.324 -1.250
H -0.263 0.912 -1.835
H -2.481 -0.475 1.004
H 5.540 0.408 1.146
C 3.535 -0.615 0.887
C 0.143 -0.046 0.053
C 1.357 -0.502 -0.260
C 2.233 -1.260 0.697

Structure: C#CC/C=C/[C@@H]1C[C@@H]1C

21
C9H12
C -1.703 0.532 -1.539
C -0.059 0.638 0.387
H -0.195 -1.433 -0.259
H -1.329 0.900 -2.498
C 1.847 -1.126 0.494
H 2.135 -1.996 -0.081
H 0.397 1.270 1.141
C 0.920 -1.392 1.638
C -4.322 1.027 -1.417
C 2.910 -0.066 0.597
H 1.001 -0.740 2.497
C -0.959 1.209 -0.419
H -1.532 -0.543 -1.531
H 0.637 -2.409 1.863
C 0.378 -0.768 0.371
H -5.363 1.230 -1.366
H -1.189 2.257 -0.278
H 3.827 -0.489 1.006
H 2.602 0.748 1.251
H 3.140 0.360 -0.380
C -3.142 0.791 -1.477

Structure: C#CC/C=C\[C@@H]1C[C@@H]1C